# Enthalpies of isomers (computed, isolated molecules, 298.15 K, machine-learned potential, ±0.8 kJ/mol)

## C4H7NO2

isomer: enthalpy above the lowest of these (kJ/mol)
NC(=O)/C=C\CO: 0.0
NC(=O)/C=C/CO: 0.6

## C9H19N

CC[C@@H]1CCCC[C@H]1CN: 0.0
CC[C@@H]1CCCC[C@@H]1CN: 3.4